Calculated positions (Å) and forces (eV/Å, ±0.009), distorted molecules. Atoms in the order of the SMILES, hydrogens last

C=C[C@H]1C=CC=CC1=O

Energy above the relaxed shape: 2.89 eV

| atom | x (Å) | y (Å) | z (Å) | Fx (eV/Å) | Fy (eV/Å) | Fz (eV/Å) |
| --- | --- | --- | --- | --- | --- | --- |
| C1 | -0.13 | -2.34 | -0.70 | 0.03 | -0.01 | -0.01 |
| C2 | 0.20 | -1.21 | -1.32 | -0.13 | 0.00 | 0.00 |
| C3 | -0.25 | 0.18 | -0.91 | -0.27 | -0.54 | -1.03 |
| C4 | -1.28 | 0.16 | 0.18 | -0.10 | -0.02 | 0.04 |
| C5 | -1.03 | 0.67 | 1.39 | -1.56 | -0.32 | 0.88 |
| C6 | 0.25 | 1.28 | 1.70 | -7.80 | -1.34 | 6.52 |
| C7 | 0.94 | 1.28 | 0.71 | 15.10 | 5.74 | -2.15 |
| C8 | 1.01 | 0.98 | -0.60 | -2.70 | -2.16 | -3.89 |
| O9 | 1.81 | 1.23 | -1.49 | 0.32 | 0.33 | 0.93 |
| H10 | 0.25 | -3.29 | -1.05 | 0.01 | 0.00 | 0.01 |
| H11 | -0.77 | -2.35 | 0.17 | -0.01 | 0.00 | 0.00 |
| H12 | 0.86 | -1.23 | -2.18 | 0.01 | 0.00 | 0.00 |
| H13 | -0.68 | 0.65 | -1.80 | -0.09 | -0.04 | -0.05 |
| H14 | -2.23 | -0.30 | -0.05 | 0.05 | 0.02 | 0.02 |
| H15 | -1.79 | 0.64 | 2.16 | -0.18 | -0.08 | -0.04 |
| H16 | 0.41 | 1.64 | 2.71 | 0.45 | 0.04 | -0.34 |
| H17 | 2.17 | 1.89 | 1.00 | -3.14 | -1.61 | -0.89 |

CO/C(Cc1cccs1)=N/CC(F)F

Energy above the relaxed shape: 1.40 eV

| atom | x (Å) | y (Å) | z (Å) | Fx (eV/Å) | Fy (eV/Å) | Fz (eV/Å) |
| --- | --- | --- | --- | --- | --- | --- |
| C1 | -3.27 | -0.22 | -0.40 | -2.41 | -0.49 | -3.48 |
| O2 | -2.33 | 0.27 | 0.40 | 3.18 | 0.43 | 2.55 |
| C3 | -1.11 | -0.28 | 0.33 | 1.99 | -2.84 | -1.92 |
| C4 | -0.13 | 0.32 | 1.33 | 1.71 | -0.67 | -4.52 |
| C5 | 0.68 | 1.42 | 0.57 | -3.07 | -0.40 | 1.70 |
| C6 | 1.98 | 1.56 | 0.42 | 2.64 | 0.57 | -0.39 |
| C7 | 2.36 | 2.82 | -0.23 | -0.74 | -1.81 | 0.65 |
| C8 | 1.26 | 3.52 | -0.55 | 0.39 | 2.70 | -0.63 |
| S9 | -0.19 | 2.83 | 0.01 | -0.08 | -0.72 | -0.14 |
| N10 | -0.84 | -1.25 | -0.57 | -1.48 | 3.14 | 1.88 |
| C11 | 0.50 | -1.77 | -0.75 | -0.98 | -1.79 | 0.07 |
| C12 | 0.50 | -3.17 | -0.06 | 3.43 | 2.34 | -2.22 |
| F13 | 0.38 | -3.06 | 1.24 | 0.53 | 0.00 | 1.57 |
| F14 | 1.77 | -3.78 | -0.41 | -2.25 | 0.57 | 0.96 |
| H15 | -4.15 | 0.32 | -0.10 | -0.53 | 0.38 | -0.44 |
| H16 | -3.53 | -1.27 | -0.25 | 0.67 | 0.05 | -0.25 |
| H17 | -2.98 | 0.02 | -1.50 | -0.83 | -0.74 | 1.53 |
| H18 | -0.65 | 0.64 | 2.13 | -1.38 | 1.28 | 2.51 |
| H19 | 0.55 | -0.48 | 1.59 | 0.17 | 0.07 | 0.29 |
| H20 | 2.70 | 0.83 | 0.80 | -0.23 | 0.22 | -0.21 |
| H21 | 3.37 | 3.10 | -0.41 | 0.46 | 0.22 | -0.21 |
| H22 | 1.26 | 4.55 | -0.98 | -0.18 | -1.37 | 0.43 |
| H23 | 0.72 | -1.92 | -1.83 | -0.43 | -0.04 | 0.61 |
| H24 | 1.31 | -1.23 | -0.37 | 1.12 | 1.11 | 0.84 |
| H25 | -0.30 | -3.69 | -0.40 | -1.71 | -2.20 | -1.16 |

N#Cc1ccc([C@H]2N[C@H]2[C@@H]2CO2)cc1

Energy above the relaxed shape: 0.85 eV

| atom | x (Å) | y (Å) | z (Å) | Fx (eV/Å) | Fy (eV/Å) | Fz (eV/Å) |
| --- | --- | --- | --- | --- | --- | --- |
| N1 | 0.18 | 2.80 | 4.80 | 0.00 | -0.02 | -0.02 |
| C2 | 0.33 | 2.19 | 3.82 | -0.01 | 0.03 | 0.03 |
| C3 | 0.52 | 1.43 | 2.62 | 0.01 | -0.01 | 0.00 |
| C4 | 0.13 | 0.09 | 2.57 | 0.00 | -0.03 | -0.02 |
| C5 | 0.32 | -0.64 | 1.40 | 0.01 | 0.05 | 0.00 |
| C6 | 0.91 | -0.04 | 0.29 | -0.01 | 0.00 | 0.04 |
| C7 | 1.12 | -0.80 | -0.97 | -0.01 | -0.04 | 0.01 |
| N8 | 0.54 | -2.14 | -1.06 | -0.03 | 0.02 | 0.16 |
| C9 | 0.01 | -1.08 | -1.92 | -0.14 | 0.57 | -0.29 |
| C10 | -1.38 | -0.64 | -1.64 | -0.87 | 1.54 | -1.48 |
| C11 | -2.41 | -0.71 | -2.66 | 0.84 | 2.38 | 0.26 |
| O12 | -1.88 | 0.77 | -2.47 | 0.25 | -4.81 | 1.36 |
| C13 | 1.31 | 1.29 | 0.35 | -0.01 | -0.01 | 0.03 |
| C14 | 1.12 | 2.03 | 1.51 | 0.01 | -0.02 | -0.04 |
| H15 | -0.32 | -0.37 | 3.44 | -0.01 | 0.00 | 0.01 |
| H16 | 0.03 | -1.67 | 1.35 | -0.01 | -0.03 | 0.00 |
| H17 | 2.09 | -0.65 | -1.43 | -0.01 | -0.01 | -0.02 |
| H18 | 1.14 | -2.76 | -1.58 | -0.03 | -0.01 | -0.05 |
| H19 | 0.27 | -1.09 | -2.98 | -0.01 | -0.01 | 0.05 |
| H20 | -1.68 | -0.69 | -0.60 | -0.04 | 0.41 | -0.09 |
| H21 | -3.45 | -0.80 | -2.37 | 0.07 | -0.02 | 0.01 |
| H22 | -2.16 | -1.10 | -3.64 | 0.00 | 0.00 | 0.07 |
| H23 | 1.76 | 1.76 | -0.51 | 0.00 | 0.01 | -0.02 |
| H24 | 1.42 | 3.07 | 1.56 | 0.00 | 0.01 | 0.00 |